Enthalpies of isomers of C15H20, calculated (gas phase, 298.15 K, ±0.2 kcal/mol)

{"isomer": "CC(C)/C=C\\c1cccc(C2CCC2)c1", "relative_enthalpy_kcal_per_mol": 1.8}
{"isomer": "CC(C)/C=C/c1cccc(C2CCC2)c1", "relative_enthalpy_kcal_per_mol": 0.0}